Relaxed molecules, computed positions (Å). Atoms in the order of the SMILES, hydrogens last

C[C@@H]1CC[C@@H](c2ccncc2)CC1

C5 [C@@H]: H22, C6, C12 clockwise seen from C4

30
C[C@@H]1CC[C@@H](c2ccncc2)CC1
C 3.42 -1.38 1.36
C 2.30 -0.68 0.61
C 1.51 0.25 1.53
C 0.37 0.94 0.80
C -0.58 -0.08 0.16
C -1.73 0.58 -0.54
C -3.05 0.37 -0.14
C -4.08 1.00 -0.82
N -3.90 1.81 -1.86
C -2.63 2.02 -2.24
C -1.54 1.43 -1.63
C 0.21 -1.01 -0.77
C 1.36 -1.69 -0.04
H 3.02 -1.99 2.17
H 4.00 -2.03 0.70
H 4.11 -0.66 1.81
H 2.74 -0.06 -0.19
H 1.11 -0.34 2.36
H 2.18 1.00 1.97
H 0.77 1.59 0.02
H -0.19 1.58 1.49
H -0.99 -0.70 0.97
H -3.27 -0.29 0.69
H -5.11 0.83 -0.52
H -2.49 2.68 -3.09
H -0.54 1.65 -2.00
H 0.61 -0.41 -1.60
H -0.46 -1.75 -1.21
H 1.92 -2.32 -0.73
H 0.95 -2.34 0.74

C=C[C@H](N[S@@](C)=O)C(=O)O

C3 [C@H]: H14, N4, C8 anticlockwise seen from C2

19
C=C[C@H](N[S@@](C)=O)C(=O)O
C -2.45 -0.09 0.68
C -1.66 0.86 0.19
C -0.16 0.73 0.07
N 0.36 -0.43 0.80
S 1.60 -1.32 0.14
C 0.68 -2.09 -1.18
O 2.55 -0.41 -0.55
C 0.54 2.03 0.50
O -0.07 2.98 0.92
O 1.86 2.04 0.38
H -2.05 -1.02 1.06
H -3.52 0.06 0.73
H -2.06 1.79 -0.17
H 0.10 0.60 -0.99
H 0.53 -0.25 1.77
H 0.22 -1.32 -1.81
H 1.40 -2.65 -1.77
H -0.07 -2.74 -0.75
H 2.20 1.20 -0.01

C=C/C=C\C(=O)C#CC

C3=C4 Z: C2 and C5 on the same side

17
C=C/C=C\C(=O)C#CC
C 3.50 -0.71 2.08
C 2.53 -0.38 1.21
C 1.14 -0.62 1.53
C 0.06 -0.35 0.77
C 0.08 0.28 -0.57
O 1.09 0.62 -1.16
C -1.23 0.46 -1.18
C -2.32 0.60 -1.68
C -3.62 0.80 -2.32
H 4.54 -0.53 1.85
H 3.27 -1.16 3.03
H 2.77 0.07 0.26
H 0.96 -1.08 2.49
H -0.92 -0.59 1.15
H -3.64 0.30 -3.28
H -3.80 1.86 -2.48
H -4.42 0.40 -1.70

N[C@](O)(CCc1ccccc1)c1ccc(Cl)cc1

34
N[C@](O)(CCc1ccccc1)c1ccc(Cl)cc1
N -0.24 -1.35 -2.77
C 0.33 -0.39 -1.85
O 1.71 -0.13 -2.09
C 0.27 -0.99 -0.45
C 0.85 -0.10 0.65
C 0.81 -0.79 1.98
C -0.31 -0.70 2.81
C -0.35 -1.37 4.03
C 0.72 -2.14 4.44
C 1.85 -2.24 3.62
C 1.89 -1.57 2.41
C -0.48 0.89 -1.94
C 0.13 2.14 -1.80
C -0.62 3.31 -1.85
C -1.99 3.23 -2.04
Cl -2.92 4.69 -2.13
C -2.62 2.00 -2.17
C -1.87 0.84 -2.12
H 0.33 -2.20 -2.76
H -0.25 -0.99 -3.71
H 1.79 0.24 -2.97
H 0.83 -1.94 -0.47
H -0.77 -1.23 -0.23
H 0.27 0.83 0.70
H 1.87 0.17 0.39
H -1.15 -0.09 2.49
H -1.23 -1.28 4.66
H 0.69 -2.66 5.38
H 2.69 -2.84 3.94
H 2.77 -1.65 1.78
H 1.19 2.19 -1.63
H -0.14 4.27 -1.74
H -3.69 1.96 -2.32
H -2.35 -0.12 -2.22